Computed conformers (gas phase, atoms numbered as in the SMILES, hydrogens last, ±0.1 kcal/mol)

CC[SiH2]C(N)=O

| conformer | shape | relative energy (kcal/mol) |
| --- | --- | --- |
| 1 | C1-C2-Si3-C4 60°; C2-Si3-C4-N5 -139°; Si3-C4-N5-H14 -180° | 0.00 |
| 2 | C1-C2-Si3-C4 66°; C2-Si3-C4-N5 133°; Si3-C4-N5-H14 -1° | 0.41 |
| 3 | C1-C2-Si3-C4 -173°; C2-Si3-C4-N5 -133°; Si3-C4-N5-H14 -179° | 0.51 |

15
CC[SiH2]C(N)=O conformer 1, 0.00 kcal/mol
C 1.374 -0.531 -1.336
C -0.044 -1.080 -1.153
Si -0.750 -0.712 0.527
C -0.788 1.192 0.715
N -0.441 1.755 1.902
O -1.139 1.868 -0.244
H 1.389 0.551 -1.209
H 2.065 -0.966 -0.613
H 1.755 -0.752 -2.332
H -0.066 -2.159 -1.317
H -0.717 -0.634 -1.888
H 0.074 -1.293 1.614
H -2.137 -1.195 0.677
H -0.466 2.757 1.993
H -0.110 1.198 2.665

15
CC[SiH2]C(N)=O conformer 2, 0.41 kcal/mol
C 1.784 -0.315 1.208
C 0.523 0.550 1.296
Si -0.232 0.929 -0.365
C -0.877 -0.689 -1.155
N -2.121 -0.700 -1.702
O -0.164 -1.685 -1.159
H 2.552 0.175 0.609
H 2.201 -0.497 2.198
H 1.565 -1.273 0.742
H -0.232 0.062 1.917
H 0.748 1.503 1.782
H -1.362 1.882 -0.254
H 0.773 1.488 -1.291
H -2.706 0.114 -1.689
H -2.455 -1.544 -2.138

15
CC[SiH2]C(N)=O conformer 3, 0.51 kcal/mol
C -1.674 -0.425 -1.833
C -1.095 -0.507 -0.419
Si 0.589 0.269 -0.261
C 1.267 -0.113 1.484
N 1.815 0.890 2.221
O 1.198 -1.261 1.902
H -1.801 0.609 -2.153
H -1.019 -0.913 -2.555
H -2.647 -0.911 -1.890
H -0.996 -1.546 -0.098
H -1.767 -0.030 0.298
H 0.544 1.737 -0.468
H 1.539 -0.310 -1.231
H 2.189 0.681 3.131
H 1.857 1.828 1.872

CC[SiH2]CC1CC1

| conformer | shape | relative energy (kcal/mol) |
| --- | --- | --- |
| 1 | C1-C2-Si3-C4 63°; C2-Si3-C4-C5 63°; Si3-C4-C5-C6 -159° | 0.00 |
| 2 | C1-C2-Si3-C4 -57°; C2-Si3-C4-C5 -56°; Si3-C4-C5-C6 -153° | 0.13 |
| 3 | C1-C2-Si3-C4 178°; C2-Si3-C4-C5 62°; Si3-C4-C5-C6 -156° | 0.17 |
| 4 | C1-C2-Si3-C4 178°; C2-Si3-C4-C5 58°; Si3-C4-C5-C6 81° | 0.35 |
| 5 | C1-C2-Si3-C4 62°; C2-Si3-C4-C5 177°; Si3-C4-C5-C6 84° | 0.44 |

CC[SiH2]CCC(=O)O

| conformer | shape | relative energy (kcal/mol) |
| --- | --- | --- |
| 1 | C1-C2-Si3-C4 -63°; C2-Si3-C4-C5 -71°; Si3-C4-C5-C6 77°; C4-C5-C6-O7 15°; C5-C6-O8-H20 -178° | 0.00 |
| 2 | C1-C2-Si3-C4 58°; C2-Si3-C4-C5 60°; Si3-C4-C5-C6 180°; C4-C5-C6-O7 3°; C5-C6-O8-H20 -179° | 0.11 |
| 3 | C1-C2-Si3-C4 -61°; C2-Si3-C4-C5 -178°; Si3-C4-C5-C6 180°; C4-C5-C6-O7 1°; C5-C6-O8-H20 -180° | 0.11 |
| 4 | C1-C2-Si3-C4 -178°; C2-Si3-C4-C5 -55°; Si3-C4-C5-C6 78°; C4-C5-C6-O7 15°; C5-C6-O8-H20 -177° | 0.29 |
| 5 | C1-C2-Si3-C4 -58°; C2-Si3-C4-C5 -170°; Si3-C4-C5-C6 75°; C4-C5-C6-O7 15°; C5-C6-O8-H20 -178° | 0.61 |

CC[SiH2]C[N+](=O)[O-]

| conformer | shape | relative energy (kcal/mol) |
| --- | --- | --- |
| 1 | C1-C2-Si3-C4 59°; C2-Si3-C4-N5 56°; Si3-C4-N5-O6 92° | 0.00 |
| 2 | C1-C2-Si3-C4 76°; C2-Si3-C4-N5 -48°; Si3-C4-N5-O6 -79° | 0.50 |
| 3 | C1-C2-Si3-C4 -179°; C2-Si3-C4-N5 -59°; Si3-C4-N5-O6 85° | 0.56 |
| 4 | C1-C2-Si3-C4 62°; C2-Si3-C4-N5 178°; Si3-C4-N5-O6 90° | 1.36 |
| 5 | C1-C2-Si3-C4 -179°; C2-Si3-C4-N5 180°; Si3-C4-N5-O6 -89° | 1.42 |

16
CC[SiH2]C[N+](=O)[O-] conformer 1, 0.00 kcal/mol
C -1.833 -0.834 0.153
C -0.550 -0.894 0.987
Si 1.000 -0.783 -0.034
C 1.017 0.839 -1.028
N 0.871 2.002 -0.123
O 1.890 2.519 0.307
O -0.268 2.340 0.173
H -1.853 -1.618 -0.603
H -1.923 0.128 -0.350
H -2.714 -0.958 0.781
H -0.540 -0.083 1.720
H -0.507 -1.824 1.559
H 1.055 -1.845 -1.060
H 2.220 -0.820 0.793
H 0.178 0.869 -1.717
H 1.957 0.962 -1.558

16
CC[SiH2]C[N+](=O)[O-] conformer 2, 0.50 kcal/mol
C 1.381 0.712 1.165
C -0.039 0.210 1.451
Si -1.238 0.461 0.047
C -0.951 -0.806 -1.342
N 0.484 -0.893 -1.693
O 0.940 -0.019 -2.417
O 1.135 -1.804 -1.200
H 1.377 1.770 0.902
H 1.846 0.168 0.345
H 2.017 0.591 2.040
H -0.022 -0.851 1.711
H -0.448 0.729 2.322
H -2.636 0.228 0.463
H -1.110 1.814 -0.526
H -1.480 -0.509 -2.243
H -1.256 -1.800 -1.026

16
CC[SiH2]C[N+](=O)[O-] conformer 3, 0.56 kcal/mol
C 0.068 -0.736 -2.391
C 0.236 -0.764 -0.869
Si 0.072 0.919 -0.094
C 0.316 0.818 1.788
N -0.680 -0.098 2.389
O -0.405 -1.291 2.404
O -1.727 0.386 2.788
H -0.912 -0.351 -2.674
H 0.819 -0.102 -2.862
H 0.165 -1.734 -2.815
H 1.212 -1.173 -0.600
H -0.502 -1.427 -0.414
H -1.256 1.509 -0.350
H 1.120 1.844 -0.573
H 0.178 1.789 2.254
H 1.297 0.412 2.021

16
CC[SiH2]C[N+](=O)[O-] conformer 4, 1.36 kcal/mol
C 0.383 -0.509 2.147
C -0.906 -0.154 1.399
Si -0.613 0.765 -0.196
C 0.400 -0.361 -1.343
N 0.640 0.295 -2.650
O 1.649 0.974 -2.762
O -0.207 0.143 -3.518
H 0.167 -1.001 3.094
H 0.972 0.382 2.363
H 1.011 -1.184 1.566
H -1.485 -1.055 1.187
H -1.543 0.472 2.028
H 0.172 1.992 0.035
H -1.873 1.094 -0.887
H -0.142 -1.281 -1.548
H 1.376 -0.573 -0.916

CC[SiH2]C[SiH3]

| conformer | shape | relative energy (kcal/mol) |
| --- | --- | --- |
| 1 | C1-C2-Si3-C4 56°; C2-Si3-C4-Si5 58° | 0.00 |
| 2 | C1-C2-Si3-C4 61°; C2-Si3-C4-Si5 179° | 0.19 |
| 3 | C1-C2-Si3-C4 -180°; C2-Si3-C4-Si5 180° | 0.24 |
| 4 | C1-C2-Si3-C4 -179°; C2-Si3-C4-Si5 -69° | 0.27 |
| 5 | C1-C2-Si3-C4 60°; C2-Si3-C4-Si5 -92° | 0.82 |

17
CC[SiH2]C[SiH3] conformer 1, 0.00 kcal/mol
C 1.915 0.031 -0.978
C 0.653 0.876 -1.169
Si -0.926 -0.113 -1.011
C -1.002 -1.000 0.634
Si -0.886 0.103 2.133
H 1.956 -0.786 -1.700
H 1.949 -0.409 0.019
H 2.818 0.627 -1.102
H 0.663 1.351 -2.152
H 0.635 1.690 -0.440
H -2.099 0.783 -1.132
H -0.991 -1.104 -2.111
H -1.939 -1.560 0.689
H -0.194 -1.736 0.677
H 0.367 0.887 2.100
H -2.021 1.047 2.163
H -0.898 -0.688 3.381

17
CC[SiH2]C[SiH3] conformer 2, 0.19 kcal/mol
C -2.210 -0.335 -1.163
C -1.248 0.854 -1.234
Si -0.039 0.907 0.191
C 1.057 -0.606 0.239
Si 2.312 -0.611 1.618
H -2.771 -0.330 -0.228
H -1.674 -1.282 -1.219
H -2.931 -0.317 -1.980
H -1.810 1.792 -1.234
H -0.690 0.834 -2.173
H -0.798 0.984 1.461
H 0.811 2.116 0.093
H 0.430 -1.497 0.335
H 1.587 -0.689 -0.714
H 3.136 -1.837 1.585
H 1.632 -0.540 2.927
H 3.207 0.557 1.495

17
CC[SiH2]C[SiH3] conformer 3, 0.24 kcal/mol
C -2.129 0.768 -1.857
C -1.082 1.150 -0.808
Si -0.122 -0.325 -0.178
C 1.155 0.138 1.105
Si 2.129 -1.308 1.768
H -2.855 0.065 -1.449
H -1.663 0.291 -2.720
H -2.676 1.639 -2.216
H -1.560 1.645 0.042
H -0.376 1.873 -1.223
H -1.065 -1.304 0.411
H 0.551 -0.988 -1.320
H 1.851 0.861 0.671
H 0.652 0.637 1.938
H 1.222 -2.288 2.398
H 2.847 -1.979 0.665
H 3.121 -0.875 2.774

17
CC[SiH2]C[SiH3] conformer 4, 0.27 kcal/mol
C 1.250 -1.837 1.573
C 0.349 -0.669 1.167
Si 0.869 0.131 -0.440
C -0.241 1.569 -0.884
Si -1.982 1.110 -1.368
H 2.285 -1.515 1.691
H 1.237 -2.625 0.819
H 0.932 -2.278 2.516
H 0.351 0.097 1.947
H -0.687 -1.005 1.075
H 0.828 -0.876 -1.527
H 2.270 0.596 -0.317
H -0.277 2.255 -0.033
H 0.210 2.120 -1.713
H -2.794 2.311 -1.649
H -2.639 0.353 -0.282
H -1.963 0.262 -2.577

CC[SiH2]Cc1cccs1

| conformer | shape | relative energy (kcal/mol) |
| --- | --- | --- |
| 1 | C1-C2-Si3-C4 60°; C2-Si3-C4-C5 60°; Si3-C4-C5-C6 81° | 0.00 |
| 2 | C1-C2-Si3-C4 -81°; C2-Si3-C4-C5 52°; Si3-C4-C5-C6 72° | 0.22 |
| 3 | C1-C2-Si3-C4 179°; C2-Si3-C4-C5 57°; Si3-C4-C5-C6 81° | 0.42 |
| 4 | C1-C2-Si3-C4 -61°; C2-Si3-C4-C5 -180°; Si3-C4-C5-C6 86° | 1.05 |
| 5 | C1-C2-Si3-C4 -179°; C2-Si3-C4-C5 -180°; Si3-C4-C5-C6 -87° | 1.09 |